Relaxed molecules, calculated positions (Å). Atoms in the order of the SMILES, hydrogens last

{"atoms": ["O", "C", "C", "C", "O", "C", "S", "C", "C", "C", "C", "C", "S", "H", "H", "H", "H", "H", "H", "H", "H", "H", "H", "H", "H"],
 "positions": [[-2.024, -2.229, 0.14], [-1.927, -0.825, -0.071], [-1.722, -0.591, -1.553], [-0.471, -1.261, -2.084], [0.681, -0.876, -1.307], [1.264, 0.293, -1.527], [0.932, 1.344, -2.731], [2.295, 0.543, -0.451], [1.615, 0.74, 0.873], [0.979, 1.866, 1.321], [0.379, 1.693, 2.598], [0.571, 0.435, 3.095], [1.473, -0.537, 2.014], [-1.904, -2.402, 1.075], [-2.842, -0.323, 0.253], [-1.09, -0.408, 0.493], [-2.573, -0.996, -2.105], [-1.682, 0.48, -1.746], [-0.295, -1.006, -3.127], [-0.524, -2.337, -1.953], [2.967, -0.315, -0.409], [2.868, 1.427, -0.714], [0.942, 2.781, 0.748], [-0.159, 2.465, 3.124], [0.245, 0.037, 4.042]]}

Bonds of each atom but hydrogen, with their lengths:
O1: C2 1.423, H14 0.958
C2: O1 1.423, C3 1.514, H15 1.093, H16 1.092
C3: C2 1.514, C4 1.515, H17 1.092, H18 1.089
C4: C3 1.515, O5 1.442, H19 1.088, H20 1.085
O5: C4 1.442, C6 1.325
C6: O5 1.325, S7 1.632, C8 1.511
S7: C6 1.632
C8: C6 1.511, C9 1.501, H21 1.091, H22 1.086
C9: C8 1.501, C10 1.369, S13 1.718
C10: C9 1.369, C11 1.421, H23 1.080
C11: C10 1.421, C12 1.366, H24 1.078
C12: C11 1.366, S13 1.711, H25 1.078
S13: C9 1.718, C12 1.711

Double bond: C6=S7
Aromatic bonds: C9:C10, C9:S13, C10:C11, C11:C12, C12:S13

SMILES: OCCCOC(=S)Cc1cccs1

{"atoms": ["C", "C", "C", "C", "C", "C", "C", "Cl", "C", "C", "O", "C", "O", "C", "S", "C", "O", "H", "H", "H", "H", "H", "H", "H", "H", "H", "H", "H", "H", "H", "H", "H"],
 "positions": [[1.043, -0.807, -3.253], [0.753, -0.192, -1.902], [1.939, -0.248, -0.954], [1.648, 0.389, 0.378], [1.362, 1.752, 0.463], [1.051, 2.347, 1.679], [1.031, 1.567, 2.828], [0.632, 2.295, 4.347], [1.321, 0.211, 2.774], [1.625, -0.368, 1.547], [-0.311, -0.933, -1.257], [-1.562, -0.535, -1.542], [-1.838, 0.377, -2.279], [-2.579, -1.344, -0.792], [-3.422, -0.347, 0.487], [-1.964, -0.023, 1.481], [-4.242, -1.318, 1.244], [1.862, -0.276, -3.734], [1.325, -1.853, -3.139], [0.167, -0.741, -3.895], [0.409, 0.834, -2.021], [2.773, 0.262, -1.442], [2.233, -1.289, -0.815], [1.378, 2.364, -0.43], [0.827, 3.402, 1.741], [1.303, -0.38, 3.678], [1.841, -1.427, 1.499], [-2.15, -2.207, -0.289], [-3.376, -1.646, -1.468], [-2.312, 0.496, 2.372], [-1.501, -0.97, 1.753], [-1.265, 0.61, 0.934]]}

Bonds of each atom but hydrogen, with their lengths:
C1: C2 1.512, H18 1.088, H19 1.089, H20 1.088
C2: C1 1.512, C3 1.519, O11 1.448, H21 1.089
C3: C2 1.519, C4 1.505, H22 1.093, H23 1.091
C4: C3 1.505, C5 1.395, C10 1.393
C5: C4 1.395, C6 1.389, H24 1.083
C6: C5 1.389, C7 1.389, H25 1.080
C7: C6 1.389, Cl8 1.731, C9 1.388
Cl8: C7 1.731
C9: C7 1.388, C10 1.390, H26 1.080
C10: C4 1.393, C9 1.390, H27 1.082
O11: C2 1.448, C12 1.343
C12: O11 1.343, O13 1.205, C14 1.500
O13: C12 1.205
C14: C12 1.500, S15 1.828, H28 1.087, H29 1.088
S15: C14 1.828, C16 1.794, O17 1.479
C16: S15 1.794, H30 1.088, H31 1.089, H32 1.090
O17: S15 1.479

Double bonds: C12=O13, S15=O17
Aromatic bonds: C4:C5, C4:C10, C5:C6, C6:C7, C7:C9, C9:C10

SMILES: C[C@H](Cc1ccc(Cl)cc1)OC(=O)C[S@](C)=O

{"atoms": ["C", "Si", "C", "C", "C", "C", "O", "Br", "H", "H", "H", "H", "H", "H", "H", "H", "H", "H", "H"],
 "positions": [[1.719, 0.106, -0.773], [0.187, -0.293, 0.203], [0.178, 0.611, 1.829], [0.019, -2.132, 0.448], [-1.374, 0.24, -0.76], [-1.372, 1.689, -1.057], [-1.722, 2.583, -0.366], [-0.59, 2.094, -2.839], [1.694, -0.347, -1.764], [2.601, -0.271, -0.251], [1.842, 1.181, -0.906], [-0.693, 0.339, 2.429], [0.153, 1.691, 1.679], [1.071, 0.373, 2.409], [-0.006, -2.656, -0.508], [-0.894, -2.38, 0.992], [0.862, -2.523, 1.019], [-2.228, 0.034, -0.112], [-1.446, -0.342, -1.675]]}

Bonds of each atom but hydrogen, with their lengths:
C1: Si2 1.860, H9 1.090, H10 1.092, H11 1.090
Si2: C1 1.860, C3 1.860, C4 1.863, C5 1.910
C3: Si2 1.860, H12 1.092, H13 1.091, H14 1.091
C4: Si2 1.863, H15 1.090, H16 1.091, H17 1.091
C5: Si2 1.910, C6 1.479, H18 1.092, H19 1.087
C6: C5 1.479, O7 1.183, Br8 1.988
O7: C6 1.183
Br8: C6 1.988

Double bond: C6=O7

SMILES: C[Si](C)(C)CC(=O)Br

{"atoms": ["C", "C", "C", "C", "N", "S", "C", "O", "O", "H", "H", "H", "H", "H", "H", "H", "H", "H", "H", "H"],
 "positions": [[-0.515, -3.029, 1.05], [-0.397, -1.768, 1.467], [0.565, -0.778, 0.894], [-0.193, 0.272, 0.069], [-0.848, -0.205, -1.13], [0.98, 1.534, -0.436], [-0.022, 2.765, -1.204], [1.82, 0.944, -1.442], [1.566, 2.095, 0.747], [-1.237, -3.702, 1.489], [0.122, -3.42, 0.268], [-1.047, -1.409, 2.258], [1.286, -1.276, 0.244], [1.115, -0.273, 1.689], [-0.922, 0.786, 0.7], [-1.526, -0.914, -0.884], [-0.158, -0.643, -1.732], [0.672, 3.519, -1.568], [-0.688, 3.191, -0.459], [-0.572, 2.308, -2.02]]}

Bonds of each atom but hydrogen, with their lengths:
C1: C2 1.333, H10 1.080, H11 1.082
C2: C1 1.333, C3 1.495, H12 1.085
C3: C2 1.495, C4 1.535, H13 1.091, H14 1.091
C4: C3 1.535, N5 1.447, S6 1.795, H15 1.093
N5: C4 1.447, H16 1.011, H17 1.015
S6: C4 1.795, C7 1.763, O8 1.437, O9 1.434
C7: S6 1.763, H18 1.087, H19 1.086, H20 1.085
O8: S6 1.437
O9: S6 1.434

Double bonds: C1=C2, S6=O8, S6=O9

SMILES: C=CC[C@H](N)S(C)(=O)=O